Computed positions (nm) and forces (kJ/mol/nm, ±9), a distorted molecule. Atoms in the order of the SMILES, hydrogens last

CC(=O)C[C@@H](Cl)CNC(C)=O

Energy above the relaxed shape: 590.1 kJ/mol

| atom | x (nm) | y (nm) | z (nm) | Fx (kJ/mol/nm) | Fy (kJ/mol/nm) | Fz (kJ/mol/nm) |
| --- | --- | --- | --- | --- | --- | --- |
| C1 | 0.0456 | 0.0972 | 0.2775 | 7125 | 1877 | -777 |
| C2 | 0.0472 | -0.0195 | 0.2030 | -3771 | -5842 | -3821 |
| O3 | 0.1181 | -0.1162 | 0.2111 | 1794 | 93 | 822 |
| C4 | -0.0866 | -0.0559 | 0.1055 | 597 | 579 | 1728 |
| C5 | -0.0770 | -0.1901 | 0.0052 | -1521 | 1885 | 6813 |
| Cl6 | -0.2344 | -0.2054 | -0.0649 | -1088 | -544 | -455 |
| C7 | 0.0196 | -0.1698 | -0.0904 | 8722 | -2075 | 2199 |
| N8 | 0.0087 | -0.0559 | -0.1503 | -4576 | 6286 | -10477 |
| C9 | 0.0633 | 0.0759 | -0.1463 | -5022 | -2346 | -2842 |
| C10 | 0.0097 | 0.1837 | -0.2384 | 6 | -1728 | -3775 |
| O11 | 0.1130 | 0.1152 | -0.0509 | 4431 | 1649 | 5544 |
| H12 | 0.1324 | 0.0812 | 0.3511 | -1511 | 638 | -497 |
| H13 | -0.0404 | 0.1299 | 0.3132 | -3600 | 1382 | 1458 |
| H14 | 0.0921 | 0.1669 | 0.1965 | -976 | -340 | 1417 |
| H15 | -0.1075 | 0.0497 | 0.0604 | -713 | -2264 | 449 |
| H16 | -0.1535 | -0.1000 | 0.1921 | 487 | 1574 | -1743 |
| H17 | -0.0542 | -0.2669 | 0.0823 | -344 | -25 | -1004 |
| H18 | 0.1439 | -0.1361 | -0.0385 | -3177 | -1708 | -273 |
| H19 | 0.0457 | -0.2564 | -0.1478 | -57 | -406 | -763 |
| H20 | -0.0714 | -0.0658 | -0.2451 | 2996 | 757 | 3377 |
| H21 | 0.0912 | 0.2404 | -0.2830 | 346 | -285 | 50 |
| H22 | -0.0468 | 0.2583 | -0.1919 | -925 | 553 | 1347 |
| H23 | -0.0517 | 0.1469 | -0.3279 | 775 | 292 | 1222 |